# Heats of reaction, calculated (isolated molecules, 298.15 K, ±3 kJ/mol)

reaction	ΔH (kJ/mol)
CN=NC[SiH3] + chlorine, ClCl → CN=NC([SiH3])Cl + hydrogen chloride, Cl	-114.4
CN=NCc1ccc([N+](=O)[O-])cc1 + nitric acid, O[N+](=O)[O-] → CN=NCc1ccc([N+](=O)[O-])cc1[N+](=O)[O-] + water, O	-104.3